# Calculated geometry (isolated molecules, Å, at the energy minimum)

13
C4H5N3O
C 0.9139 -2.1483 -0.1005
O 0.1968 2.5596 -0.5369
H -1.6348 1.6404 -0.4519
N -0.2771 -2.0753 0.5201
C -0.6665 1.6321 0.0582
N 1.5916 -1.1498 -0.6409
H 1.3753 -3.1222 -0.1712
H -1.7515 -0.7452 1.0643
C -0.1172 0.2318 0.0199
H -0.8475 1.9089 1.1010
C -0.7920 -0.8650 0.5753
N 1.0521 0.0719 -0.5725
H 0.9570 2.0612 -0.8648

Structure: OCc1cncnn1

20
C6H9N3O2
N -1.8537 -0.5278 0.7307
H -1.3341 1.3483 0.9117
C 2.1665 0.8562 -0.3126
H -1.6084 -0.4626 -1.3100
H 2.6026 1.8472 -0.3216
C 1.2867 -1.6101 -0.2742
C 0.3199 -0.6109 -0.3860
H 0.4676 2.7831 -0.6951
H -0.8342 1.7678 -1.3074
C -1.1356 -0.9714 -0.4672
H -1.2399 -2.0495 -0.6093
H -1.0389 -0.7848 2.4312
C -0.1250 1.8956 -0.4822
N 3.0432 -0.1388 -0.2143
N 2.5960 -1.3926 -0.1932
H 0.9951 -2.6524 -0.2475
H -2.8361 -0.7492 0.6094
O -0.8014 2.1399 0.7346
O -1.4532 -1.3852 1.8060
C 0.7829 0.6971 -0.4028

Structure: OCc1cnncc1CNO

13
C4H5N3O
N 1.1433 1.0734 1.6933
C -0.2281 0.0213 0.0534
H -2.1057 -0.9393 0.2867
C -1.5837 -0.3542 -0.4765
N 2.2164 0.6922 0.9866
H -2.1603 0.5629 -0.6315
H -0.8948 1.0705 1.8381
C -0.0534 0.7468 1.2401
C 2.0116 0.0085 -0.1263
H -0.5654 -1.1618 -1.8815
N 0.8266 -0.3549 -0.6424
O -1.5040 -1.0817 -1.6687
H 2.8976 -0.2837 -0.6712

Structure: OCc1cnncn1

44
C15H23N5O
H -3.2205 -1.0585 -1.0456
C -2.8486 -2.0737 2.3586
H -1.0586 -3.2956 1.9504
H 3.0488 1.0714 -1.9491
H 1.7797 3.3026 -3.0924
C 4.3614 4.0628 -1.1661
C -2.0709 -2.8393 -1.6552
H -2.3432 -3.8930 -1.6433
C 1.1597 1.3878 0.1408
H 0.5417 0.4658 1.9372
C 0.5345 -1.0209 0.3341
H 2.2907 2.0543 1.8116
C -1.1848 1.0291 0.7556
C -1.9952 -3.0275 1.4615
C -2.9125 -2.0131 -0.6189
C 2.1190 2.0858 0.7453
H 0.9914 1.4967 -0.9248
C -0.6701 -1.5375 -0.4120
N -0.6221 -2.6911 -1.3117
H -3.8854 -2.0564 2.0286
H -2.7976 -2.2007 3.4375
H -1.0363 -1.0854 2.2187
H 0.7939 -1.6776 1.1680
H 3.8520 2.1715 -3.0692
H -2.2343 -2.4650 -2.6641
N -2.2752 0.4465 1.5639
H -1.1097 2.0837 1.0197
N 4.4137 4.5885 0.0852
C -1.8676 -1.8195 0.4762
H 1.3994 -0.9948 -0.3299
H -0.3453 -3.5028 -0.7690
C 3.4770 3.0127 -1.1828
H -2.4801 -3.9204 1.0731
O 1.7988 2.3802 -2.8282
C 0.2646 0.4384 0.8803
H -0.9730 -0.7179 -1.0722
H -2.2749 0.8904 2.4743
N 3.6060 3.9170 0.8497
H -3.8052 -2.5483 -0.3000
N 3.0195 2.9589 0.0990
H -1.4819 1.0024 -0.2929
H 4.9637 4.4495 -1.9687
C -2.0100 -0.9605 1.7202
C 3.0875 2.1034 -2.2935

Structure: OCc1cnnn1/C=C/[C@H]1CN[C@H]2CC[C@@]23CCN[C@@H]3C1

23
C8H6F3N3O2S
H -3.4644 -2.9765 -0.6693
C 1.6964 4.2507 1.2797
H -2.0245 1.1651 0.5366
O -2.6724 -1.1138 -0.1184
F 1.2670 4.5120 2.5165
C -2.5520 -2.4283 -0.5414
N -1.2186 0.6003 0.3275
S 1.5183 0.4345 0.1405
F 3.0156 4.4693 1.2559
O 0.2489 -3.6935 -2.2895
H -1.2636 -4.7006 -1.4053
C 2.3064 1.9089 0.5436
C -0.5418 -3.9321 -1.1393
C -1.4012 -0.6887 -0.0628
H 0.0755 -4.3100 -0.3196
C -1.2442 -2.6989 -0.6963
N 0.0708 2.4646 0.8206
H 0.7916 -2.9224 -2.1046
C 0.0035 1.2205 0.4508
N -0.4981 -1.5537 -0.3826
F 1.1247 5.1412 0.4667
H 3.3774 2.0036 0.5203
C 1.3847 2.8476 0.8706

Structure: OCc1coc(Nc2nc(C(F)(F)F)cs2)n1

13
C3H5N3OS
H 2.1762 -0.6658 0.1120
C -1.0233 0.6441 -0.0230
O 1.0426 -1.1169 -1.5848
H -0.7493 0.3747 -2.2624
N 0.1734 -0.1799 1.6551
N -1.7911 0.7500 1.0589
C 0.2088 0.0699 0.3467
H 1.7580 0.6576 -0.9828
C 1.3835 -0.2483 -0.5093
N -1.0198 0.2533 2.0180
H 0.7348 -1.9449 -1.2094
S -1.5605 1.2006 -1.5890
H -1.3333 0.2056 2.9699

Structure: OCc1n[nH]nc1S